Computed electron affinities of radicals (gas phase, 298.15 K, ±0.019 eV):

radical: anion, electron affinity (eV)
N#C[CH]CC=NO: N#C[CH-]CC=NO, 1.752
NCC(F)=N[O]: NCC(F)=N[O-], 2.009
NC(=O)[CH]C=NO: NC(=O)[CH-]C=NO, 2.013
N#CCCC=N[O]: N#CCCC=N[O-], 2.059
NC(=O)CC=N[O]: NC(=O)CC=N[O-], 2.346
N#C[CH]C(C=O)=NO: N#C[CH-]C(C=O)=NO, 2.589
N#CCC(C=O)=N[O]: N#CCC(C=O)=N[O-], 3.053
[NH]C(=O)CC=NO: [NH-]C(=O)CC=NO, 3.103